## Geometry of CC(C)(C)c1csc(OC(F)(F)F)n1, C8H10F3NOS (calculated, isolated molecules, Å, at the energy minimum)

Rotational constants (GHz): 1.036, 0.389, 0.318

24
CC(C)(C)c1csc(OC(F)(F)F)n1
C -1.936 0.764 -0.075
C 0.787 -3.784 -0.322
H 1.386 1.396 2.136
C 0.393 0.241 0.550
C 1.211 0.473 1.613
H -0.994 3.321 -0.067
H -0.657 2.609 1.509
H -0.132 0.311 -2.097
H 0.673 2.988 0.402
C -0.482 1.235 -0.166
H -0.702 1.985 -2.179
H 0.973 1.641 -1.727
C -0.057 1.295 -1.635
N 0.388 -1.074 0.103
F 1.091 -3.317 -1.521
H -2.268 0.731 0.963
F 1.195 -5.037 -0.241
F -0.527 -3.757 -0.176
O 1.434 -3.110 0.676
H -2.582 1.452 -0.621
H -2.044 -0.231 -0.503
S 2.016 -0.974 2.095
C 1.183 -1.778 0.822
C -0.351 2.618 0.462